Isomers (computed, gas phase, 298.15 K, machine-learned potential, ±1.2 kJ/mol):

C13H22ClN3OS

| isomer | relative enthalpy (kJ/mol) |
| --- | --- |
| C=C[C@]12CSCN[C@]1(Cl)[C@@H](CN)CC[C@H](C(N)=O)C2 | 0 |
| C=C[C@]12CSCN[C@]1(Cl)[C@@H](CN)CC[C@@H](C(N)=O)C2 | 2 |
| C=C[C@]12CSCN[C@]1(Cl)[C@H](CN)CC[C@@H](C(N)=O)C2 | 20 |
| C=C[C@]12CSCN[C@@]1(Cl)[C@H](CN)CC[C@@H](C(N)=O)C2 | 25 |

C17H35N2O3P

| isomer | relative enthalpy (kJ/mol) |
| --- | --- |
| COC(=O)N1CC[C@H](C(C)C)CC[C@H](P(C)C)[C@@H]1O[C@H](C)CN | 0 |
| COC(=O)N1CC[C@H](C(C)C)CC[C@H](P(C)C)[C@H]1O[C@@H](C)CN | 6 |
| COC(=O)N1CC[C@H](C(C)C)CC[C@H](P(C)C)[C@H]1O[C@H](C)CN | 10 |
| COC(=O)N1CC[C@H](C(C)C)CC[C@H](P(C)C)[C@@H]1O[C@@H](C)CN | 12 |

C15H21N

| isomer | relative enthalpy (kJ/mol) |
| --- | --- |
| CC(C)(C)[C@H]1CCC=C[C@@H]1c1ccncc1 | 0 |
| CC(C)(C)[C@H]1CCC=C[C@H]1c1ccncc1 | 3 |

C5H6F3NO

| isomer | relative enthalpy (kJ/mol) |
| --- | --- |
| C=CC/C(=N\O)C(F)(F)F | 0 |
| C=CC/C(=N/O)C(F)(F)F | 13 |

C16H30N3O4P

| isomer | relative enthalpy (kJ/mol) |
| --- | --- |
| CO[C@H]1CCCC[C@@H]1C(=O)[C@]1(N(OC(N)=O)P(C)C)CCCCN1 | 0 |
| CO[C@H]1CCCC[C@@H]1C(=O)[C@@]1(N(OC(N)=O)P(C)C)CCCCN1 | 27 |
| CO[C@H]1CCCC[C@H]1C(=O)[C@@]1(N(OC(N)=O)P(C)C)CCCCN1 | 40 |
| CO[C@H]1CCCC[C@H]1C(=O)[C@]1(N(OC(N)=O)P(C)C)CCCCN1 | 40 |

C10H9NO2

| isomer | relative enthalpy (kJ/mol) |
| --- | --- |
| C=C(/C=C/c1ccncc1)C(=O)O | 0 |
| C=C(/C=C\c1ccncc1)C(=O)O | 15 |

C3H4N2O2S

| isomer | relative enthalpy (kJ/mol) |
| --- | --- |
| OCOc1ncns1 | 0 |
| COc1nc(S)no1 | 115 |
| COc1noc(S)n1 | 125 |

C13H16O3

| isomer | relative enthalpy (kJ/mol) |
| --- | --- |
| COC/C=C/C(=O)OCc1ccc(C)cc1 | 0 |
| COC/C=C\C(=O)OCc1ccc(C)cc1 | 6 |